**Bond strengths, calculated (isolated molecules, 298.15 K, from a machine-learned potential, ±2 kJ/mol)**

COc1nc2ccc(N(C)C)cc2[nH]1:

bond: radicals formed | bond dissociation enthalpy (kJ/mol)
C-H: COc1nc2[c]cc(N(C)C)cc2[nH]1 + [H] (hydrogen atom) | 476.8
C-H: COc1nc2ccc(N(C)C)[c]c2[nH]1 + [H] (hydrogen atom) | 470.2
C-H: COc1nc2c[c]c(N(C)C)cc2[nH]1 + [H] (hydrogen atom) | 465.7
C-O: C[O] (methoxy radical) + CN(C)c1ccc2n[c][nH]c2c1 | 463.6
C-H: [CH2]Oc1nc2ccc(N(C)C)cc2[nH]1 + [H] (hydrogen atom) | 415.9
C-N: COc1nc2cc[c]cc2[nH]1 + C[N]C | 389.5
C-H: [CH2]N(C)c1ccc2nc(OC)[nH]c2c1 + [H] (hydrogen atom) | 374.5
N-H: COC1=Nc2ccc(N(C)C)cc2[N]1 + [H] (hydrogen atom) | 355.1
C-N: C[N]c1ccc2nc(OC)[nH]c2c1 + [CH3] (methyl radical) | 278.2
C-O: [CH3] (methyl radical) + CN(C)c1ccc2nc([O])[nH]c2c1 | 218.2

NC(CO)C(=O)NCBr:

N-H: NC(CO)C(=O)[N]CBr + [H] (hydrogen atom) | 468.3
O-H: NC(C[O])C(=O)NCBr + [H] (hydrogen atom) | 459.5
N-H: [NH]C(CO)C(=O)NCBr + [H] (hydrogen atom) | 426.4
C-N: NC([C]=O)CO + [NH]CBr | 418.1
C-N: [NH]C(=O)C(N)CO + [CH2]Br | 415.9
C-O: [CH2]C(N)C(=O)NCBr + [OH] (hydroxyl radical) | 408.5
C-H: NC(CO)C(=O)N[CH]Br + [H] (hydrogen atom) | 402.3
C-H: NC([CH]O)C(=O)NCBr + [H] (hydrogen atom) | 394.0
C-H: N[C](CO)C(=O)NCBr + [H] (hydrogen atom) | 363.9
C-C: N[CH]CO + O=[C]NCBr | 363.1
C-N: [NH2] (amino radical) + O=C([CH]CO)NCBr | 356.8
C-C: N[CH]C(=O)NCBr + [CH2]O | 323.8
C-Br: [CH2]NC(=O)C(N)CO + [Br] (bromine atom) | 268.3

C#Cc1cccc(NC(=O)CC#N)c1:

C-C: [C]#C + N#CCC(=O)Nc1c[c]ccc1 | 583.6
C-H: [C]#Cc1cccc(NC(=O)CC#N)c1 + [H] (hydrogen atom) | 549.4
C-C: C#Cc1cccc(NC([CH2])=O)c1 + [C]#N | 483.2
C-H: C#Cc1[c]c(NC(=O)CC#N)ccc1 + [H] (hydrogen atom) | 480.5
C-H: C#Cc1[c]ccc(NC(=O)CC#N)c1 + [H] (hydrogen atom) | 480.2
C-H: C#Cc1cc[c]c(NC(=O)CC#N)c1 + [H] (hydrogen atom) | 475.8
C-N: C#Cc1c[c]ccc1 + N#CCC([NH])=O | 473.3
C-H: C#Cc1c[c]cc(NC(=O)CC#N)c1 + [H] (hydrogen atom) | 473.1
N-H: C#Cc1cccc([N]C(=O)CC#N)c1 + [H] (hydrogen atom) | 412.5
C-H: C#Cc1cccc(NC(=O)[CH]C#N)c1 + [H] (hydrogen atom) | 381.3
C-N: C#Cc1cccc([NH])c1 + N#CC[C]=O | 366.4
C-C: C#Cc1cccc(N[C]=O)c1 + [CH2]C#N | 333.2

CSN1CCN(O)CC1:

C-H: CSN1C[CH]N(O)CC1 + [H] (hydrogen atom) | 404.4
C-H: [CH2]SN1CCN(O)CC1 + [H] (hydrogen atom) | 397.2
C-H: CSN1[CH]CN(O)CC1 + [H] (hydrogen atom) | 392.1
O-H: CSN1CCN([O])CC1 + [H] (hydrogen atom) | 314.7
N-O: CSN1CC[N]CC1 + [OH] (hydroxyl radical) | 265.6
N-S: C[S] + ON1CC[N]CC1 | 258.8
C-S: [CH3] (methyl radical) + ON1CCN([S])CC1 | 244.6